## Interaction energies, computed (isolated molecules, molecules kept rigid in the shapes that they have in contact, zero with the same shapes far apart, ±0.1 kcal/mol)

### [SiH3]CCl and O (water), Cl···H

{"distance_angstrom": 2.14, "energy_kcal_per_mol": -1.4}
{"distance_angstrom": 2.34, "energy_kcal_per_mol": -3.6}
{"distance_angstrom": 2.54, "energy_kcal_per_mol": -4.1}
{"distance_angstrom": 2.74, "energy_kcal_per_mol": -3.8}
{"distance_angstrom": 2.94, "energy_kcal_per_mol": -3.3}
{"distance_angstrom": 3.24, "energy_kcal_per_mol": -2.5}
{"distance_angstrom": 3.54, "energy_kcal_per_mol": -1.9}
{"distance_angstrom": 4.04, "energy_kcal_per_mol": -1.1}
{"distance_angstrom": 4.54, "energy_kcal_per_mol": -0.7}
{"distance_angstrom": 5.54, "energy_kcal_per_mol": -0.3}
{"distance_angstrom": 6.54, "energy_kcal_per_mol": -0.2}
{"distance_angstrom": 8.54, "energy_kcal_per_mol": -0.1}

### NCCO[SiH2]O and O=c1cccc[nH]1 (2-pyridone), O···H

{"distance_angstrom": 1.44, "energy_kcal_per_mol": -7.7}
{"distance_angstrom": 1.64, "energy_kcal_per_mol": -15.6}
{"distance_angstrom": 1.84, "energy_kcal_per_mol": -17.3}
{"distance_angstrom": 2.04, "energy_kcal_per_mol": -16.4}
{"distance_angstrom": 2.24, "energy_kcal_per_mol": -14.5}
{"distance_angstrom": 2.54, "energy_kcal_per_mol": -11.4}
{"distance_angstrom": 2.84, "energy_kcal_per_mol": -8.7}
{"distance_angstrom": 3.34, "energy_kcal_per_mol": -5.6}
{"distance_angstrom": 3.84, "energy_kcal_per_mol": -3.8}
{"distance_angstrom": 4.84, "energy_kcal_per_mol": -1.9}
{"distance_angstrom": 5.84, "energy_kcal_per_mol": -1.1}
{"distance_angstrom": 7.84, "energy_kcal_per_mol": -0.5}

### C=C(C)CC=S and N (ammonia), S···H

{"distance_angstrom": 2.38, "energy_kcal_per_mol": -2.4}
{"distance_angstrom": 2.58, "energy_kcal_per_mol": -3.5}
{"distance_angstrom": 2.78, "energy_kcal_per_mol": -3.8}
{"distance_angstrom": 2.98, "energy_kcal_per_mol": -3.6}
{"distance_angstrom": 3.18, "energy_kcal_per_mol": -3.3}
{"distance_angstrom": 3.48, "energy_kcal_per_mol": -2.6}
{"distance_angstrom": 3.78, "energy_kcal_per_mol": -2.0}
{"distance_angstrom": 4.28, "energy_kcal_per_mol": -1.3}
{"distance_angstrom": 4.78, "energy_kcal_per_mol": -0.8}
{"distance_angstrom": 5.78, "energy_kcal_per_mol": -0.3}
{"distance_angstrom": 6.78, "energy_kcal_per_mol": -0.2}
{"distance_angstrom": 8.78, "energy_kcal_per_mol": -0.1}

### [SH-] (hydrosulfide) and CC=O (acetaldehyde), S···C

{"distance_angstrom": 2.92, "energy_kcal_per_mol": -9.5}
{"distance_angstrom": 3.12, "energy_kcal_per_mol": -11.8}
{"distance_angstrom": 3.32, "energy_kcal_per_mol": -12.4}
{"distance_angstrom": 3.52, "energy_kcal_per_mol": -12.1}
{"distance_angstrom": 3.72, "energy_kcal_per_mol": -11.3}
{"distance_angstrom": 4.02, "energy_kcal_per_mol": -9.9}
{"distance_angstrom": 4.32, "energy_kcal_per_mol": -8.6}
{"distance_angstrom": 4.82, "energy_kcal_per_mol": -6.7}
{"distance_angstrom": 5.32, "energy_kcal_per_mol": -5.4}
{"distance_angstrom": 6.32, "energy_kcal_per_mol": -3.7}
{"distance_angstrom": 7.32, "energy_kcal_per_mol": -2.6}
{"distance_angstrom": 9.32, "energy_kcal_per_mol": -1.5}

### [F-] (fluoride) and CC(C)=O (acetone), F···H

{"distance_angstrom": 1.49, "energy_kcal_per_mol": -19.3}
{"distance_angstrom": 1.69, "energy_kcal_per_mol": -23.4}
{"distance_angstrom": 1.89, "energy_kcal_per_mol": -24.4}
{"distance_angstrom": 2.09, "energy_kcal_per_mol": -23.8}
{"distance_angstrom": 2.29, "energy_kcal_per_mol": -22.4}
{"distance_angstrom": 2.59, "energy_kcal_per_mol": -19.7}
{"distance_angstrom": 2.89, "energy_kcal_per_mol": -16.8}
{"distance_angstrom": 3.39, "energy_kcal_per_mol": -12.7}
{"distance_angstrom": 3.89, "energy_kcal_per_mol": -9.6}
{"distance_angstrom": 4.89, "energy_kcal_per_mol": -5.8}
{"distance_angstrom": 5.89, "energy_kcal_per_mol": -3.9}
{"distance_angstrom": 7.89, "energy_kcal_per_mol": -1.9}

### [F-] (fluoride) and CN(C)C (trimethylamine), F···C

{"distance_angstrom": 2.65, "energy_kcal_per_mol": -11.6}
{"distance_angstrom": 2.85, "energy_kcal_per_mol": -14.8}
{"distance_angstrom": 3.05, "energy_kcal_per_mol": -15.6}
{"distance_angstrom": 3.25, "energy_kcal_per_mol": -15.1}
{"distance_angstrom": 3.45, "energy_kcal_per_mol": -13.9}
{"distance_angstrom": 3.75, "energy_kcal_per_mol": -11.8}
{"distance_angstrom": 4.05, "energy_kcal_per_mol": -9.7}
{"distance_angstrom": 4.55, "energy_kcal_per_mol": -6.9}
{"distance_angstrom": 5.05, "energy_kcal_per_mol": -4.9}
{"distance_angstrom": 6.05, "energy_kcal_per_mol": -2.7}
{"distance_angstrom": 7.05, "energy_kcal_per_mol": -1.6}
{"distance_angstrom": 9.05, "energy_kcal_per_mol": -0.7}